# Computed bonds broken and formed (isolated molecules, 298.15 K, bond dissociation enthalpies in kJ/mol, from a machine-learned potential, ±2 kJ/mol)

CC(C)C1CCC(C#N)C1=O + water, O → N#CC1CCC(O)C1=O + propane, CCC; broken C-C in CC(C)C1CCC(C#N)C1=O 333, O-H in water, O 496; formed C-O in N#CC1CCC(O)C1=O 361, C-H in propane, CCC 412; ΔH 829 - 773 = 56 kJ/mol

CC(C)C1CCCC1=O + methane, C → isobutane, CC(C)C + cyclopentanone, O=C1CCCC1; broken C-C in CC(C)C1CCCC1=O 332, C-H in methane, C 438; formed C-C in isobutane, CC(C)C 369, C-H in cyclopentanone, O=C1CCCC1 384; ΔH 770 - 753 = 17 kJ/mol

CC1CCCC1=O + hydrogen fluoride, F → O=C1CCCC1CF + hydrogen, [H][H]; broken C-H in CC1CCCC1=O 426, F-H in hydrogen fluoride, F 570; formed C-F in O=C1CCCC1CF 471, H-H in hydrogen, [H][H] 435; ΔH 996 - 906 = 90 kJ/mol